## Geometry and vibrations of CSCC(=N)OCc1ccc(Cl)cc1, C10H12ClNOS, computed (gas phase, Å, at the energy minimum)

Vibrational wavenumbers, cm⁻¹: 17, 27, 49, 67, 113, 122, 160, 185, 214, 242, 278, 309, 327, 381, 406, 416, 452, 532, 570, 642, 650, 672, 727, 739, 804, 820, 842, 862, 872, 886, 917, 967, 983, 984, 1005, 1016, 1018, 1038, 1112, 1118, 1125, 1196, 1201, 1241, 1256, 1284, 1316, 1346, 1361, 1375, 1423, 1440, 1450, 1477, 1494, 1496, 1532, 1624, 1648, 1712, 3045, 3062, 3083, 3115, 3134, 3144, 3150, 3179, 3201, 3212, 3215, 3469
Zero-point energy: 128.0 kcal/mol
Entropy at 298.15 K (vibrations below 60 cm^-1 counted as 60): 505.6 J/(mol K)
Rotational constants (GHz): 0.948, 0.243, 0.215

26
C10H12ClNOS
S 0.658 -1.539 3.567
H -3.220 0.906 -1.805
N -0.135 0.988 1.900
C 1.689 -0.652 2.397
C 1.129 1.764 -0.323
C -0.355 -2.460 2.395
H -0.891 -1.784 1.732
H -1.073 -3.034 2.977
C 0.968 0.432 1.626
H 1.628 0.228 -2.487
C 0.567 0.376 -2.332
C 0.129 1.155 -1.262
C -0.339 -0.215 -3.204
H 1.982 2.158 -0.870
H 2.142 -1.346 1.690
O 1.702 0.770 0.548
H 2.498 -0.197 2.968
H -1.582 1.927 -0.236
Cl -2.838 -0.741 -4.079
C -1.239 1.342 -1.077
H 0.261 -3.143 1.815
C -2.158 0.764 -1.944
H -0.498 0.581 2.760
H 0.676 2.549 0.277
C -1.698 -0.013 -2.998
H -0.003 -0.817 -4.035